Reaction enthalpies from bond strengths, calculated (isolated molecules, 298.15 K, bond dissociation enthalpies in kJ/mol, ±2 kJ/mol)

CCOC(=O)C(O)OC(C)=O + hydrogen, [H][H] -> CCOC(=O)C(O)O + acetaldehyde, CC=O: ΔH 31 kJ/mol
  broken: O-C in CCOC(=O)C(O)OC(C)=O 413, H-H in hydrogen, [H][H] 435
  formed: O-H in CCOC(=O)C(O)O 444, C-H in acetaldehyde, CC=O 373

C#CC(C)CCC1CC1 + hydrogen bromide, Br -> BrCCC1CC1 + ethylacetylene, C#CCC: ΔH 21 kJ/mol
  broken: C-C in C#CC(C)CCC1CC1 326, Br-H in hydrogen bromide, Br 365
  formed: C-Br in BrCCC1CC1 299, C-H in ethylacetylene, C#CCC 371